Computed positions (Å) and forces (eV/Å, ±0.009), distorted molecules. Atoms in the order of the SMILES, hydrogens last

**O=C(O)C/C=C/Cl**

Energy above the relaxed shape: 0.587 eV

Positions:
O1 -0.799 -0.528 1.907
C2 -1.101 -0.758 0.641
O3 -2.238 -1.296 0.370
C4 -0.190 -0.448 -0.430
C5 1.041 0.308 -0.051
C6 1.399 1.421 -0.678
Cl7 2.830 2.295 -0.280
H8 -2.737 -1.470 1.178
H9 -0.777 0.083 -1.179
H10 0.065 -1.416 -0.869
H11 1.646 -0.079 0.758
H12 0.830 1.866 -1.481

Forces:
O1 -1.106 -0.895 -5.358
C2 1.799 1.482 8.670
O3 -1.571 -0.829 -1.554
C4 0.370 0.098 -1.631
C5 -0.025 -0.024 0.262
C6 -0.033 -0.021 -0.029
Cl7 -0.028 -0.030 -0.007
H8 0.384 0.188 0.152
H9 0.159 0.028 -0.262
H10 0.115 -0.004 -0.218
H11 -0.055 -0.005 -0.022
H12 -0.009 0.012 -0.004

**C=C[C@@H](Br)S/C=C/c1ccc(C)cc1**

Energy above the relaxed shape: 2.846 eV

Positions:
C1 -3.303 -5.116 0.490
C2 -2.021 -4.921 0.184
C3 -1.305 -3.661 0.510
Br4 0.152 -4.079 1.783
S5 -0.689 -2.920 -1.003
C6 -0.008 -1.435 -0.379
C7 -0.178 -0.267 -1.014
C8 0.438 1.008 -0.642
C9 0.052 2.166 -1.322
C10 0.586 3.404 -0.992
C11 1.524 3.529 0.031
C12 2.079 4.872 0.413
C13 1.920 2.370 0.702
C14 1.290 1.395 0.214
H15 -3.877 -4.362 1.010
H16 -3.804 -6.036 0.227
H17 -1.445 -5.678 -0.334
H18 -1.934 -2.960 1.050
H19 0.614 -1.540 0.502
H20 -0.833 -0.242 -1.878
H21 -0.677 2.091 -2.119
H22 0.272 4.285 -1.536
H23 3.057 4.774 0.880
H24 2.177 5.518 -0.457
H25 1.421 5.373 1.125
H26 2.658 2.441 1.490
H27 1.735 0.254 0.905

Forces:
C1 0.014 -0.036 -0.021
C2 -0.024 -0.005 -0.016
C3 0.010 -0.012 0.058
Br4 -0.011 0.010 -0.011
S5 -0.015 0.043 -0.032
C6 0.039 0.051 0.026
C7 0.316 -0.256 0.402
C8 -4.658 0.838 -5.252
C9 -1.086 0.337 -1.283
C10 -0.057 0.141 -0.091
C11 0.424 1.540 0.164
C12 -0.062 0.109 -0.099
C13 1.961 7.027 0.756
C14 4.405 -12.378 7.253
H15 -0.012 0.016 0.014
H16 0.015 0.021 0.012
H17 0.004 -0.003 0.000
H18 0.004 -0.006 -0.018
H19 0.021 0.069 0.005
H20 0.064 0.121 0.032
H21 -0.056 0.170 -0.101
H22 -0.001 -0.021 0.007
H23 -0.004 -0.011 -0.006
H24 0.011 0.041 0.008
H25 0.010 -0.009 -0.010
H26 -0.192 -0.534 -0.109
H27 -1.125 2.735 -1.685

**OCC/C=C/c1cccc(F)c1**

Energy above the relaxed shape: 0.485 eV

Positions:
O1 -2.418 0.345 -2.588
C2 -2.491 -1.117 -2.376
C3 -2.292 -1.443 -0.952
C4 -0.977 -1.080 -0.429
C5 -0.756 -0.060 0.387
C6 0.595 0.442 0.861
C7 0.692 1.615 1.518
C8 1.933 2.104 1.968
C9 3.113 1.402 1.764
C10 2.994 0.189 1.152
F11 4.106 -0.583 0.964
C12 1.790 -0.321 0.647
H13 -1.596 0.617 -2.192
H14 -3.424 -1.412 -2.740
H15 -1.704 -1.592 -3.033
H16 -3.090 -0.974 -0.371
H17 -2.427 -2.603 -0.872
H18 -0.119 -1.646 -0.835
H19 -1.559 0.523 0.749
H20 -0.217 2.239 1.620
H21 1.940 3.078 2.469
H22 4.066 1.755 2.165
H23 1.767 -1.316 0.206

Forces:
O1 -0.627 -1.537 -0.039
C2 2.444 1.966 -1.632
C3 -1.264 -2.755 0.971
C4 1.336 -0.364 -0.509
C5 2.135 0.624 0.480
C6 -0.018 -3.090 -1.514
C7 -0.119 2.343 0.789
C8 -0.554 0.646 0.061
C9 0.029 0.808 0.957
C10 -0.235 -1.868 -1.402
F11 -0.503 0.524 0.211
C12 -0.267 0.638 0.793
H13 0.416 0.197 0.191
H14 -1.471 -0.374 -0.425
H15 -0.688 0.313 0.688
H16 0.072 -0.081 0.033
H17 0.134 1.874 0.044
H18 -0.452 0.296 0.256
H19 -0.950 0.482 0.307
H20 0.695 -0.426 0.176
H21 0.152 -0.432 -0.179
H22 -0.350 -0.165 -0.311
H23 0.087 0.379 0.055